## Heats of reaction, calculated (gas phase, 298.15 K, ±0.8 kcal/mol)

reaction: heat of reaction (kcal/mol), Gibbs energy of reaction (kcal/mol), log10 K
COc1cccc2c1ccc1ccncc12 + O[N+](=O)[O-] -> COc1c([N+](=O)[O-])ccc2c1ccc1ccncc12 + O: -23.0, -21.7, 15.9
COc1cccc2c1ccc1ccncc12 + O[N+](=O)[O-] -> COc1cccc2c1ccc1ccnc([N+](=O)[O-])c12 + O: -23.7, -22.2, 16.3
COc1cccc2c1ccc1ccncc12 + ClCl -> ClCOc1cccc2c1ccc1ccncc12 + Cl: -27.4, -26.9, 19.8
COc1cccc2c1ccc1ccncc12 + ClCl -> COc1cccc2c1c(Cl)cc1ccncc12 + Cl: -21.7, -21.3, 15.6
COc1cccc2cnnnc12 + ClCl -> COc1c(Cl)ccc2cnnnc12 + Cl: -25.8, -25.7, 18.9
COc1cccc2cnnnc12 + ClCl -> ClCOc1cccc2cnnnc12 + Cl: -30.0, -29.5, 21.6
COc1cccc2cnnnc12 + ClCl -> COc1cc(Cl)cc2cnnnc12 + Cl: -28.7, -28.3, 20.7
COc1cccc2cnnnc12 + O[N+](=O)[O-] -> COc1ccc([N+](=O)[O-])c2cnnnc12 + O: -25.7, -24.4, 17.9
COc1cccc2nnccc12 + O[N+](=O)[O-] -> COc1ccc([N+](=O)[O-])c2nnccc12 + O: -22.5, -21.3, 15.6
COc1cccc2nnccc12 + ClCl -> ClCOc1cccc2nnccc12 + Cl: -29.2, -28.5, 20.9
COc1cccc2nnccc12 + ClCl -> COc1ccc(Cl)c2nnccc12 + Cl: -26.1, -25.7, 18.8
COc1cccc2nnccc12 + ClCl -> COc1c(Cl)ccc2nnccc12 + Cl: -24.8, -24.7, 18.1
COc1ccccc1C(=O)c1ccccc1 + O -> COc1ccccc1C(O)(O)c1ccccc1: -2.1, 10.2, -7.5
COc1ccccc1C(=O)c1ccccc1 + [H][H] -> COc1ccccc1C(O)c1ccccc1: -14.0, -4.8, 3.6
COc1ccccc1C(=O)c1ccccc1 + C -> COc1ccccc1C=O + Cc1ccccc1: 7.1, 3.8, -2.8
COc1ccccc1C(=O)c1ccccc1 + ClCl -> COc1c(Cl)cccc1C(=O)c1ccccc1 + Cl: -26.0, -25.9, 18.9